# Geometry and vibrations, calculated (gas phase, Å, at the energy minimum)

## C[C@H](CCc1ccccc1)CS(C)(=O)=O, C12H18O2S

Frequencies (harmonic, cm-1): 30, 41, 48, 63, 85, 137, 168, 201, 218, 236, 260, 268, 319, 349, 356, 372, 403, 413, 458, 502, 511, 533, 576, 628, 713, 736, 763, 767, 780, 838, 862, 865, 905, 938, 948, 964, 972, 983, 989, 1006, 1018, 1042, 1051, 1074, 1090, 1114, 1151, 1171, 1177, 1189, 1200, 1236, 1241, 1262, 1294, 1325, 1344, 1351, 1357, 1363, 1373, 1390, 1399, 1421, 1453, 1463, 1466, 1487, 1488, 1496, 1506, 1513, 1532, 1630, 1652, 3017, 3029, 3035, 3042, 3056, 3061, 3067, 3085, 3104, 3130, 3134, 3165, 3166, 3169, 3180, 3187, 3196, 3206
Zero-point energy: 739.0 kJ/mol
Entropy at 298.15 K (vibrations below 60 cm^-1 counted as 60): 520.4 J/(mol K)
Rotational constants (GHz): 0.745, 0.449, 0.329

33
C12H18O2S
C -0.4274 -1.8526 0.4155
C 1.7650 -0.7819 1.1622
H 1.1254 -2.7972 1.5271
H -3.5271 -0.6145 -0.2114
H -1.0056 -2.9841 -2.7385
O 0.4012 3.6422 -0.1408
C 1.2946 0.6787 1.1187
O -1.3719 2.1523 0.7471
H 2.7460 1.4191 2.5386
H 0.1818 0.2179 -0.7017
C 0.6634 -1.8110 1.4512
H 1.5704 1.2993 -0.9546
H 0.7117 -3.0336 -0.9688
H 0.4714 0.7938 1.8291
H -3.1306 -1.7644 -2.3728
S -0.3534 2.4234 -0.2296
C -2.6026 -1.1480 -0.3831
H 2.1153 2.6647 1.4522
C 0.7598 1.0349 -0.2733
C -0.2184 -2.5038 -0.8026
C 2.4241 1.6233 1.5180
H 0.2251 -1.5874 2.4257
C -1.6344 -1.1850 0.6161
H 2.5166 -0.8731 1.9493
C -2.3785 -1.7883 -1.5967
H -1.6471 1.4240 -1.9279
H -1.7918 3.2062 -1.8633
C -1.1072 2.3620 -1.8264
C -1.1830 -2.4730 -1.8025
H -1.8083 -0.6620 1.5471
H 3.2842 1.4832 0.8597
H -0.3390 2.4674 -2.5878
H 2.2702 -1.0326 0.2242

## C[C@H](CCl)CC(F)(F)F, C5H8ClF3

Frequencies (harmonic, cm-1): 32, 65, 151, 179, 202, 232, 320, 322, 372, 438, 520, 545, 559, 674, 723, 840, 861, 889, 940, 988, 1050, 1098, 1130, 1153, 1213, 1245, 1286, 1300, 1332, 1350, 1388, 1421, 1427, 1482, 1494, 1509, 1512, 3040, 3043, 3074, 3100, 3121, 3125, 3128, 3167
Zero-point energy: 341.2 kJ/mol
Entropy at 298.15 K (vibrations below 60 cm^-1 counted as 60): 405.2 J/(mol K)
Rotational constants (GHz): 2.044, 0.854, 0.727

17
C5H8ClF3
C -0.7858 -1.7597 -0.1338
C -0.2551 0.2517 -1.5507
F 1.2822 2.2070 0.1018
H 1.5142 -0.3135 0.5491
H -1.0824 -2.0931 0.8596
H -1.5783 -2.0258 -0.8321
H -0.1511 1.3305 -1.5835
C 0.7408 1.5535 1.1390
F 1.5510 1.7476 2.1863
H -1.4581 0.2488 0.1644
Cl 1.2605 -0.4184 -2.2272
C 0.5521 0.0853 0.8695
F -0.4195 2.1665 1.4204
C -0.5382 -0.2562 -0.1442
H 0.3042 -0.3690 1.8282
H -1.0507 -0.0540 -2.2245
H 0.1141 -2.3011 -0.4225

## C[C@H](CCl)CCO, C5H11ClO

Frequencies (harmonic, cm-1): 57, 109, 152, 200, 232, 266, 300, 334, 384, 509, 550, 708, 788, 857, 907, 938, 992, 1030, 1090, 1098, 1116, 1157, 1213, 1247, 1255, 1306, 1318, 1340, 1382, 1409, 1418, 1456, 1480, 1490, 1507, 1511, 1541, 3014, 3036, 3039, 3041, 3056, 3091, 3094, 3112, 3118, 3154, 3859
Zero-point energy: 414.3 kJ/mol
Entropy at 298.15 K (vibrations below 60 cm^-1 counted as 60): 383.1 J/(mol K)
Rotational constants (GHz): 2.756, 1.392, 1.115

18
C5H11ClO
H -2.5817 1.4630 -1.4088
O -1.7174 1.3875 -1.0029
H 0.9027 1.0044 -1.3368
C 0.3226 0.1656 -0.9480
H -1.6354 -0.6735 -1.2561
H 2.4402 0.8552 0.6275
H 2.2271 -0.8892 0.7837
H 1.8714 0.1688 2.1501
H -1.0194 0.2747 -2.6134
C -1.0748 0.2270 -1.5231
Cl -0.1595 -2.4927 0.7597
H 0.7985 -0.7513 -1.3019
H -0.4362 -0.7695 2.3200
H -0.0162 1.1811 0.8957
C 0.3778 0.2117 0.5775
H -1.5763 -0.6381 0.9729
C 1.8135 0.0789 1.0653
C -0.5369 -0.8037 1.2387

## C[C@H](CF)CC(=O)O, C5H9FO2

Frequencies (harmonic, cm-1): 46, 68, 142, 177, 224, 248, 329, 358, 470, 512, 604, 643, 667, 846, 886, 917, 966, 988, 1014, 1106, 1134, 1176, 1197, 1235, 1280, 1297, 1360, 1387, 1408, 1425, 1437, 1466, 1504, 1514, 1528, 1813, 3042, 3052, 3056, 3069, 3103, 3118, 3124, 3133, 3771
Zero-point energy: 369.9 kJ/mol
Entropy at 298.15 K (vibrations below 60 cm^-1 counted as 60): 387.4 J/(mol K)
Rotational constants (GHz): 3.190, 1.222, 1.120

17
C5H9FO2
C -0.6081 -0.2909 0.2124
H 0.5475 1.2540 -0.7733
H 0.0485 -0.0393 -1.8330
C 0.4068 0.1737 -0.8237
H -0.9624 -0.1516 2.3353
C 1.7500 -0.4865 -0.6925
F -0.1914 1.5674 1.6407
H -2.7383 -0.1428 0.5743
O 2.0223 -1.4009 0.0422
H -2.0388 1.2800 -0.1954
H -2.3014 -0.1916 -1.1337
C -0.2251 0.1736 1.6017
H -0.5948 -1.3829 0.2439
O 2.6536 0.0600 -1.5302
C -2.0049 0.1920 -0.1584
H 3.4761 -0.4279 -1.3977
H 0.7605 -0.1864 1.8876